Computed reaction enthalpies from bond strengths (gas phase, 298.15 K, bond dissociation enthalpies in kJ/mol, ±3 kJ/mol):

CC(=O)c1ccc2[nH]nnc2c1CC(c1nccs1)[Si](C)(C)C + chlorine (ClCl) -> hydrogen chloride (Cl) + CC(=O)c1ccc2[nH]nnc2c1CC(c1ncc(Cl)s1)[Si](C)(C)C: ΔH -102.6 kJ/mol
  broken: H-C in CC(=O)c1ccc2[nH]nnc2c1CC(c1nccs1)[Si](C)(C)C 496.3, Cl-Cl in chlorine (ClCl) 242.0
  formed: H-Cl in hydrogen chloride (Cl) 431.1, C-Cl in CC(=O)c1ccc2[nH]nnc2c1CC(c1ncc(Cl)s1)[Si](C)(C)C 409.8